Geometry of CS/C=C\C=C\CC(=O)O, C7H10O2S, computed (isolated molecules, Å, at the energy minimum):

Rotational constants (GHz): 3.771, 0.322, 0.308

20
C7H10O2S
H 0.719 -5.234 -1.548
H 0.296 0.472 2.180
C 1.279 -2.171 -0.900
H 2.361 -2.193 -1.063
C 0.282 -0.108 0.089
H -2.433 4.242 0.955
H -2.197 4.737 -0.728
O 0.980 -4.336 -1.787
C 0.867 -3.600 -0.661
S -1.393 2.545 -0.401
C -0.717 1.926 1.087
H -0.820 4.752 0.386
H -0.913 2.526 1.966
O 0.502 -4.067 0.384
C -0.036 0.773 1.194
C 0.928 -1.272 0.239
H -0.022 0.206 -0.905
H 0.836 -1.829 -1.834
C -1.738 4.235 0.119
H 1.219 -1.603 1.229